Isomers (calculated, gas phase, 298.15 K)

**C10H12N2O3 (±0.011 eV)**

isomer,ΔH relative to the lowest isomer listed (eV)
O=[N+]([O-])c1ccc([C@@H]2N[C@@H]2CCO)cc1,0.000
O=[N+]([O-])c1ccc([C@@H]2N[C@H]2CCO)cc1,0.023

**C5H7NO3 (±0.008 eV)**

isomer,ΔH relative to the lowest isomer listed (eV)
NC(=O)/C=C(\O)CC=O,0.000
NC(=O)/C=C(/O)CC=O,0.309

**C6H12O3 (±0.008 eV)**

isomer,ΔH relative to the lowest isomer listed (eV)
CO[C@@H](CO)C[C@H]1CO1,0.008
CO[C@@H](CO)C[C@@H]1CO1,0.000

**C5H6F3NO (±0.009 eV)**

isomer,ΔH relative to the lowest isomer listed (eV)
NC(=O)C/C=C\C(F)(F)F,0.052
NC(=O)C/C=C/C(F)(F)F,0.000

**C6H9F3O (±0.02 eV)**

isomer,ΔH relative to the lowest isomer listed (eV)
C=CC[C@@H](O)CC(F)(F)F,0.570
CCCC(=O)CC(F)(F)F,0.000
C[C@@H](OC1CC1)C(F)(F)F,1.308
O=CCCCCC(F)(F)F,0.116
CC(C)(CC=O)C(F)(F)F,0.043
COCC/C=C/C(F)(F)F,1.161

**C14H14O (±0.011 eV)**

isomer,ΔH relative to the lowest isomer listed (eV)
Cc1ccc([C@@H]2C[C@@H]2c2ccco2)cc1,0.045
Cc1ccc([C@@H]2C[C@H]2c2ccco2)cc1,0.000

**C13H17NO2 (±0.011 eV)**

isomer,ΔH relative to the lowest isomer listed (eV)
O=NO[C@@H]1CCC[C@H](Cc2ccccc2)C1,0.000
O=NO[C@@H]1CCC[C@@H](Cc2ccccc2)C1,0.014

**C7H11NO4S (±0.01 eV)**

isomer,ΔH relative to the lowest isomer listed (eV)
CS(=O)(=O)[C@@H]1C=CCC[C@@H]1[N+](=O)[O-],0.075
CS(=O)(=O)[C@@H]1C=CCC[C@H]1[N+](=O)[O-],0.000